Distorted molecules: computed positions (Å) and forces (meV/Å, ±9); atoms in the order of the SMILES, hydrogens last

C/C(O)=C/S(C)(=O)=O

Energy above the relaxed shape: 535 meV

16
positions, forces
C 2.019 -1.577 0.134 2349 -346 3985
C 0.902 -0.819 -0.318 -1581 -148 -1468
O 0.313 -1.501 -1.301 -445 267 -127
C 0.490 0.377 0.144 803 257 537
S -0.833 1.270 -0.454 -1937 -3256 -2456
C -2.071 1.164 0.799 -899 -2176 -618
O -0.520 2.613 -0.643 823 2679 48
O -1.338 0.541 -1.662 688 723 2109
H 1.782 -2.602 0.472 -387 596 -125
H 2.564 -1.063 0.986 -847 -567 -708
H 2.789 -1.716 -0.557 847 -22 -1714
H -0.390 -0.925 -1.655 -340 36 -241
H 1.123 0.908 0.840 -140 -39 169
H -2.284 0.057 1.003 122 1667 -437
H -1.709 1.605 1.674 787 651 1344
H -2.958 1.728 0.500 155 -322 -300

O=C=NCF

Energy above the relaxed shape: 987 meV

7
positions, forces
O -0.793 1.075 2.258 -9 -12 -32
C -0.702 0.622 1.190 35 15 130
N -0.739 0.191 0.060 270 -324 -306
C 0.289 -0.381 -0.744 -196 -3511 447
F 1.536 -0.033 -0.282 -383 -253 -110
H 0.195 -1.792 -0.715 288 4421 -146
H 0.191 -0.009 -1.760 -5 -335 18